## Calculated bond dissociation enthalpies (gas phase, 298.15 K, ±0.03 eV)

### COC(=O)CNS(=O)(=O)c1cccc(C(=O)O)c1

bond	radicals formed	bond dissociation enthalpy (eV)
C-H	COC(=O)CNS(=O)(=O)c1[c]c(C(=O)O)ccc1 + [H]	5.035
C-H	COC(=O)CNS(=O)(=O)c1[c]ccc(C(=O)O)c1 + [H]	4.986
C-H	COC(=O)CNS(=O)(=O)c1cc[c]c(C(=O)O)c1 + [H]	4.955
C-H	COC(=O)CNS(=O)(=O)c1c[c]cc(C(=O)O)c1 + [H]	4.892
O-H	COC(=O)CNS(=O)(=O)c1cccc(C([O])=O)c1 + [H]	4.743
C-O	COC(=O)CNS(=O)(=O)c1cccc([C]=O)c1 + [OH]	4.715
C-C	COC(=O)CNS(=O)(=O)c1c[c]ccc1 + O=[C]O	4.571
N-H	COC(=O)C[N]S(=O)(=O)c1cccc(C(=O)O)c1 + [H]	4.558
C-O	C[O] + O=[C]CNS(=O)(=O)c1cccc(C(=O)O)c1	4.384
C-H	[CH2]OC(=O)CNS(=O)(=O)c1cccc(C(=O)O)c1 + [H]	4.342
C-O	[CH3] + [O]C(=O)CNS(=O)(=O)c1cccc(C(=O)O)c1	3.886
C-C	CO[C]=O + [CH2]NS(=O)(=O)c1cccc(C(=O)O)c1	3.833
C-H	COC(=O)[CH]NS(=O)(=O)c1cccc(C(=O)O)c1 + [H]	3.719
C-N	[CH2]C(=O)OC + [NH]S(=O)(=O)c1cccc(C(=O)O)c1	3.701
C-S	COC(=O)CN[S](=O)=O + O=C(O)c1c[c]ccc1	3.662
N-S	COC(=O)C[NH] + O=C(O)c1cccc([S](=O)=O)c1	3.218

### c1ccc2c(c1)COCC2CCCC1SCCCS1

bond	radicals formed	bond dissociation enthalpy (eV)
C-H	[c]1ccc2c(c1)C(CCCC1SCCCS1)COC2 + [H]	4.886
C-H	[c]1cccc2c1C(CCCC1SCCCS1)COC2 + [H]	4.865
C-H	[c]1ccc2c(c1)COCC2CCCC1SCCCS1 + [H]	4.852
C-H	[c]1cccc2c1COCC2CCCC1SCCCS1 + [H]	4.846
C-H	[CH](CCC1COCc2ccccc21)C1SCCCS1 + [H]	4.264
C-H	[CH](CC1SCCCS1)CC1COCc2ccccc21 + [H]	4.217
C-H	[CH](CCC1SCCCS1)C1COCc2ccccc21 + [H]	4.205
C-H	[CH]1CSC(CCCC2COCc3ccccc32)SC1 + [H]	4.173
C-H	[CH]1OCc2ccccc2C1CCCC1SCCCS1 + [H]	4.167
C-H	[CH]1CCSC(CCCC2COCc3ccccc32)S1 + [H]	4.022
C-C	[CH2]C1COCc2ccccc21 + [CH2]CC1SCCCS1	3.851
C-C	[CH2]CC1COCc2ccccc21 + [CH2]C1SCCCS1	3.839
C-H	c1ccc2c(c1)COCC2CCC[C]1SCCCS1 + [H]	3.770
C-H	c1ccc2c(c1)COC[C]2CCCC1SCCCS1 + [H]	3.670
C-H	[CH]1OCC(CCCC2SCCCS2)c2ccccc21 + [H]	3.493
C-C	[CH2]CCC1COCc2ccccc21 + [CH]1SCCCS1	3.385
C-C	[CH]1COCc2ccccc21 + [CH2]CCC1SCCCS1	3.305

### N#CCN=CCO

bond	radicals formed	bond dissociation enthalpy (eV)
O-H	N#CCN=CC[O] + [H]	4.697
C-C	[C]#N + [CH2]N=CCO	4.574
C-H	N#CCN=[C]CO + [H]	4.325
C-C	[CH]=NCC#N + [CH2]O	3.893
C-O	[CH2]C=NCC#N + [OH]	3.664
C-H	N#C[CH]N=CCO + [H]	3.629
C-H	N#CCN=C[CH]O + [H]	3.398
C-N	[CH2]C#N + [N]=CCO	2.926

### COc1cccc(S(=O)(=O)NCCN)c1

bond	radicals formed	bond dissociation enthalpy (eV)
C-H	COc1cc[c]c(S(=O)(=O)NCCN)c1 + [H]	4.983
C-H	COc1[c]c(S(=O)(=O)NCCN)ccc1 + [H]	4.961
C-H	COc1[c]ccc(S(=O)(=O)NCCN)c1 + [H]	4.913
C-H	COc1c[c]cc(S(=O)(=O)NCCN)c1 + [H]	4.896
N-H	COc1cccc(S(=O)(=O)[N]CCN)c1 + [H]	4.452
C-O	C[O] + NCCNS(=O)(=O)c1c[c]ccc1	4.441
N-H	COc1cccc(S(=O)(=O)NCC[NH])c1 + [H]	4.376
C-H	[CH2]Oc1cccc(S(=O)(=O)NCCN)c1 + [H]	4.256
C-H	COc1cccc(S(=O)(=O)N[CH]CN)c1 + [H]	4.072
C-H	COc1cccc(S(=O)(=O)NC[CH]N)c1 + [H]	4.005
C-N	COc1cccc(S([NH])(=O)=O)c1 + [CH2]CN	3.998
C-N	[CH2]CNS(=O)(=O)c1cccc(OC)c1 + [NH2]	3.825
C-S	COc1c[c]ccc1 + NCCN[S](=O)=O	3.684
C-C	[CH2]NS(=O)(=O)c1cccc(OC)c1 + [CH2]N	3.477
N-S	COc1cccc([S](=O)=O)c1 + [NH]CCN	3.264
C-O	[CH3] + NCCNS(=O)(=O)c1cccc([O])c1	2.919

### NCCNS(=O)(=O)c1cccc(O)c1

bond	radicals formed	bond dissociation enthalpy (eV)
C-H	NCCNS(=O)(=O)c1[c]ccc(O)c1 + [H]	4.997
C-H	NCCNS(=O)(=O)c1[c]c(O)ccc1 + [H]	4.989
C-H	NCCNS(=O)(=O)c1cc[c]c(O)c1 + [H]	4.947
C-H	NCCNS(=O)(=O)c1c[c]cc(O)c1 + [H]	4.903
C-O	NCCNS(=O)(=O)c1c[c]ccc1 + [OH]	4.856
N-H	NCC[N]S(=O)(=O)c1cccc(O)c1 + [H]	4.480
N-H	[NH]CCNS(=O)(=O)c1cccc(O)c1 + [H]	4.359
C-N	[CH2]CN + [NH]S(=O)(=O)c1cccc(O)c1	4.118
C-H	NC[CH]NS(=O)(=O)c1cccc(O)c1 + [H]	4.086
C-H	N[CH]CNS(=O)(=O)c1cccc(O)c1 + [H]	4.037
O-H	NCCNS(=O)(=O)c1cccc([O])c1 + [H]	3.893
C-N	[NH2] + [CH2]CNS(=O)(=O)c1cccc(O)c1	3.841
C-S	NCCN[S](=O)=O + Oc1c[c]ccc1	3.688
C-C	[CH2]N + [CH2]NS(=O)(=O)c1cccc(O)c1	3.500
N-S	[NH]CCN + O=[S](=O)c1cccc(O)c1	3.286

### Clc1cc(-c2ccccc2)on1

bond	radicals formed	bond dissociation enthalpy (eV)
C-C	Clc1c[c]on1 + [c]1ccccc1	5.498
C-H	Clc1[c]c(-c2ccccc2)on1 + [H]	5.302
C-H	Clc1cc(-c2cc[c]cc2)on1 + [H]	4.907
C-H	Clc1cc(-c2c[c]ccc2)on1 + [H]	4.906
C-H	Clc1cc(-c2[c]cccc2)on1 + [H]	4.901
C-Cl	[Cl] + [c]1cc(-c2ccccc2)on1	4.259

### CSN1CCN(C2CC2)CC1

bond	radicals formed	bond dissociation enthalpy (eV)
C-H	CSN1CCN(C2[CH]C2)CC1 + [H]	4.771
C-H	CSN1CCN([C]2CC2)CC1 + [H]	4.331
C-H	[CH2]SN1CCN(C2CC2)CC1 + [H]	4.081
C-H	CSN1C[CH]N(C2CC2)CC1 + [H]	4.073
C-H	CSN1[CH]CN(C2CC2)CC1 + [H]	4.072
C-N	CSN1CC[N]CC1 + [CH]1CC1	4.011
N-S	C[S] + C1CN(C2CC2)CC[N]1	2.714
C-S	[CH3] + [S]N1CCN(C2CC2)CC1	2.519